A distorted molecule, calculated positions (Å) and forces (eV/Å, ±0.009). Atoms in the order of the SMILES, hydrogens last

**COc1cc([Si](C)(C)C)n[nH]1**

Energy above the relaxed shape: 5.418 eV

atom x y z Fx Fy Fz
C1 -3.431 2.334 0.580 0.326 -1.053 -0.400
O2 -3.532 1.044 -0.006 2.226 -1.049 -0.174
C3 -1.999 0.227 -0.166 -24.751 5.156 -0.982
C4 -1.052 0.740 0.187 16.894 7.153 5.393
C5 -0.295 -0.396 -0.217 2.593 -1.798 -0.460
Si6 1.546 -0.695 -0.104 0.291 -0.165 -0.032
C7 1.866 -2.110 1.068 -0.057 0.034 0.029
C8 2.195 -1.116 -1.800 -0.037 0.043 -0.004
C9 2.327 0.875 0.539 -0.086 0.028 -0.031
N10 -1.088 -1.336 -0.737 2.340 -2.689 -0.885
N11 -2.336 -0.817 -0.672 0.859 -6.761 -2.873
H12 -4.441 2.726 0.626 -0.065 0.141 0.054
H13 -2.807 2.984 -0.034 0.036 0.255 0.016
H14 -3.011 2.266 1.584 0.003 0.182 0.158
H15 -0.692 1.650 0.633 -0.367 -0.135 -0.103
H16 1.367 -3.011 0.711 0.000 -0.016 -0.005
H17 2.933 -2.321 1.156 -0.004 0.012 -0.013
H18 1.480 -1.889 2.064 0.015 -0.008 -0.001
H19 1.690 -2.003 -2.181 -0.006 -0.008 -0.011
H20 3.267 -1.316 -1.778 -0.008 0.006 0.017
H21 2.014 -0.301 -2.502 0.013 -0.014 0.001
H22 3.408 0.763 0.631 -0.017 -0.015 -0.006
H23 2.136 1.715 -0.132 0.014 -0.009 0.016
H24 1.936 1.136 1.524 0.009 0.010 0.015
H25 -3.126 -1.337 -1.008 -0.220 0.703 0.282